Conformers, computed (isolated molecules, atoms numbered as in the SMILES, hydrogens last, ±0.4 kJ/mol):

**C=C[C@H](Br)OC/C=C\SC**

conformer: shape | relative energy (kJ/mol)
1: C1-C2-C3-Br4 123°; C2-C3-O5-C6 -165°; C3-O5-C6-C7 72°; O5-C6-C7-C8 -114°; C7-C8-S9-C10 173° | 0.0
2: C1-C2-C3-Br4 -108°; C2-C3-O5-C6 -169°; C3-O5-C6-C7 71°; O5-C6-C7-C8 -111°; C7-C8-S9-C10 -168° | 0.6
3: C1-C2-C3-Br4 121°; C2-C3-O5-C6 -170°; C3-O5-C6-C7 172°; O5-C6-C7-C8 143°; C7-C8-S9-C10 -153° | 2.1
4: C1-C2-C3-Br4 -109°; C2-C3-O5-C6 -170°; C3-O5-C6-C7 179°; O5-C6-C7-C8 -139°; C7-C8-S9-C10 154° | 2.3
5: C1-C2-C3-Br4 123°; C2-C3-O5-C6 -166°; C3-O5-C6-C7 82°; O5-C6-C7-C8 146°; C7-C8-S9-C10 -154° | 6.5

**C=C[C@H](Br)OC/C=C/[Si](C)(C)C**

1: C1-C2-C3-Br4 -109°; C2-C3-O5-C6 -172°; C3-O5-C6-C7 62°; O5-C6-C7-C8 -122°; C7-C8-Si9-C10 117° | 0.0
2: C1-C2-C3-Br4 124°; C2-C3-O5-C6 -164°; C3-O5-C6-C7 78°; O5-C6-C7-C8 7°; C7-C8-Si9-C10 -121° | 0.6
3: C1-C2-C3-Br4 -110°; C2-C3-O5-C6 -166°; C3-O5-C6-C7 77°; O5-C6-C7-C8 8°; C7-C8-Si9-C10 -120° | 1.4
4: C1-C2-C3-Br4 124°; C2-C3-O5-C6 -168°; C3-O5-C6-C7 -179°; O5-C6-C7-C8 2°; C7-C8-Si9-C10 -121° | 2.6
5: C1-C2-C3-Br4 -108°; C2-C3-O5-C6 -170°; C3-O5-C6-C7 177°; O5-C6-C7-C8 1°; C7-C8-Si9-C10 -120° | 3.5